Computed conformers of C=CC[C@H](O)CP(C)C (gas phase, atoms numbered as in the SMILES, hydrogens last, machine-learned potential, ±0.1 kcal/mol)

conformer: shape, relative energy (kcal/mol)
1: C1-C2-C3-C4 -120°; C2-C3-C4-O5 -171°; C3-C4-O5-H16 -169°; C3-C4-C6-P7 -179°; C4-C6-P7-C8 83°, 0.00
2: C1-C2-C3-C4 121°; C2-C3-C4-O5 63°; C3-C4-O5-H16 -171°; C3-C4-C6-P7 -178°; C4-C6-P7-C8 84°, 0.07
3: C1-C2-C3-C4 122°; C2-C3-C4-O5 -63°; C3-C4-O5-H16 -170°; C3-C4-C6-P7 -180°; C4-C6-P7-C8 83°, 0.97
4: C1-C2-C3-C4 -101°; C2-C3-C4-O5 63°; C3-C4-O5-H16 -51°; C3-C4-C6-P7 -64°; C4-C6-P7-C8 96°, 1.14
5: C1-C2-C3-C4 -128°; C2-C3-C4-O5 -168°; C3-C4-O5-H16 -75°; C3-C4-C6-P7 69°; C4-C6-P7-C8 -103°, 1.14